## Proton affinities (computed, gas phase, 298.15 K, from a machine-learned potential, ±0.6 kcal/mol)

### CC(C)(C)C1CCC(C2CC2)C(C(=O)O)C1

| ion formed | atom | proton affinity (kcal/mol) |
| --- | --- | --- |
| CC(C)(C)C1CCC(C2CC2)C(C(O)=[OH+])C1 | O | 198.0 |

### CC(C)(C)C1CCC(S(C)(=O)=O)C([N+](=O)[O-])C1

| ion formed | atom | proton affinity (kcal/mol) |
| --- | --- | --- |
| CC(C)(C)C1CCC(S(C)(=O)=[OH+])C([N+](=O)[O-])C1 | O | 199.7 |